# Electron affinities of radicals (calculated, isolated molecules, 298.15 K, ±1.8 kJ/mol)

radical: anion; electron affinity (kJ/mol)
[NH]CCSCC=O: [NH-]CCSCC=O; 118
NCCS[CH]C=O: NCCS[CH-]C=O; 206